Reaction thermochemistry, calculated (isolated molecules, 298.15 K, from a machine-learned potential, ±3 kJ/mol):

reaction,heat of reaction (kJ/mol)
OCCNc1cccc(F)c1 + C -> CCNc1cccc(F)c1 + CO,26.2
OCCNc1cccc(O)c1 + O[N+](=O)[O-] -> O=[N+]([O-])c1c(O)cccc1NCCO + O,-142.6
OCCNc1cccc(S)c1 -> C=CNc1cccc(S)c1 + O,22.4
OCNc1cccc(-c2ccccc2)c1 + ClCl -> OCNc1ccc(Cl)c(-c2ccccc2)c1 + Cl,-114.0